# Calculated isomers (gas phase, 298.15 K)

## C12H23N7OS (±0.9 kcal/mol)

isomer: enthalpy above the lowest of these (kcal/mol)
CCN(C(C)=O)c1nnn(CS[C@H]2C[C@H](CN)CCN2)n1: 9.7
CC(C)(C)[C@H]1C[C@@H](Nc2cn[nH]n2)C[C@H](NNC(N)=O)S1: 0.0

## C7H9NO (±0.19 kcal/mol)

C/C=C\C(=O)CCC#N: 2.2
C/C=C/C(=O)CCC#N: 0.0

## C10H13NO2 (±0.2 kcal/mol)

C#C[C@H]1CCC(=O)[C@@H](NC(C)=O)C1: 0.2
C#C[C@H]1CCC(=O)[C@H](NC(C)=O)C1: 0.0

## C11H19N (±0.2 kcal/mol)

C1C[C@H]2CCNC[C@@]23CC[C@@H]3C1: 28.7
C1C[C@H]2CCNC[C@]23CC[C@H]3C1: 14.3
C1C[C@H]2CCNC[C@]23CC[C@@H]3C1: 1.5
C1C[C@H]2CCNC[C@@]23CC[C@H]3C1: 0.0

## C12H13ClN6O2S2 (±0.3 kcal/mol)

O=S(=O)(Nc1nnc2nnccc2n1)[C@H]1CC[C@H]2[C@H]1CS[C@H]2Cl: 4.7
O=S(=O)(Nc1nnc2nnccc2n1)[C@H]1CC[C@@H]2[C@H]1CS[C@@H]2Cl: 2.6
O=S(=O)(Nc1nnc2nnccc2n1)[C@H]1CC[C@@H]2[C@H]1CS[C@H]2Cl: 2.1
O=S(=O)(Nc1nnc2nnccc2n1)[C@H]1CC[C@H]2[C@@H]1CS[C@H]2Cl: 0.0

## C8H17NO (±0.2 kcal/mol)

CC/N=C(/CC(C)C)OC: 4.5
CC/N=C(\CC(C)C)OC: 0.0

## C7H7ClN2OS (±0.2 kcal/mol)

O/N=C\c1cccnc1SCCl: 1.8
O/N=C/c1cccnc1SCCl: 0.0

## C9H11O5P (±0.7 kcal/mol)

COP(=O)(OC)Oc1ccc(C=O)cc1: 42.4
COc1ccc(/C=C\OP(=O)(O)O)cc1: 37.7
COP(=O)(OC)c1ccc(C(=O)O)cc1: 36.5
COC(=O)Cc1cccc(P(=O)(O)O)c1: 24.3
CC(=O)OCc1cccc(P(=O)(O)O)c1: 21.5
CC(=O)Cc1cccc(OP(=O)(O)O)c1: 12.3
Cc1ccc(CC(=O)OP(=O)(O)O)cc1: 0.5
O=C(CCc1ccccc1)OP(=O)(O)O: 0.0